**Proton affinities, calculated (gas phase, 298.15 K, machine-learned potential, ±0.4 kcal/mol)**

C#CC(C)(C)CSC:

{"ion_formed": "C#CC(C)(C)C[SH+]C", "atom": "S", "proton_affinity_kcal_per_mol": 205.9}

Sc1cnco1:

{"ion_formed": "Sc1c[nH+]co1", "atom": "N", "proton_affinity_kcal_per_mol": 209.0}
{"ion_formed": "[SH2+]c1cnco1", "atom": "S", "proton_affinity_kcal_per_mol": 174.6}

CP(C)(=O)CC1CCC1:

{"ion_formed": "CP(C)(=[OH+])CC1CCC1", "atom": "O", "proton_affinity_kcal_per_mol": 223.4}

C#CCP(=O)(O)O:

{"ion_formed": "C#CCP(O)(O)=[OH+]", "atom": "O", "proton_affinity_kcal_per_mol": 203.8}
{"ion_formed": "C#CCP(=O)(O)[OH2+]", "atom": "O", "proton_affinity_kcal_per_mol": 173.0}